Computed geometry and vibrations (gas phase, Å, at the energy minimum)

C[C@@H]1CN[C@H]2CCCC(OC(F)(F)F)(OC(F)(F)F)[C@H]12, C11H15F6NO2:

35
C[C@@H]1CN[C@H]2CCCC(OC(F)(F)F)(OC(F)(F)F)[C@H]12
H -1.0629 -2.5588 -2.5324
H 1.1264 -1.7649 -1.7685
O -1.4298 0.7214 -0.3497
F -2.4480 2.2924 0.8648
C 0.1297 -1.1451 1.2673
H -1.0001 -0.7964 -2.5876
H 0.9490 -3.7424 -0.5163
C 0.4666 1.7297 0.8417
C 0.2775 -1.7167 -1.0870
H -0.7373 -3.3727 -0.1308
H 0.0455 2.7271 0.7396
O 0.3450 1.2661 -1.6263
C 0.5328 -0.5703 -0.0829
C -0.0123 0.8260 -0.2948
C 0.6642 -0.2856 2.3914
H 1.5480 1.8240 0.7527
F 2.5598 1.4496 -1.3867
C -2.2192 1.8155 -0.3647
F 1.5639 2.1005 -3.1811
C 1.4361 1.9996 -1.8693
H 1.7561 -0.3012 2.3497
H 0.3973 -3.0882 1.8965
H 1.6154 -0.4338 -0.0278
F 1.3683 3.2358 -1.3680
F -3.3858 1.4518 -0.8713
F -1.7378 2.8216 -1.0846
C 0.2792 -2.9614 -0.1612
H -1.8830 -1.6081 -1.2952
N 0.7130 -2.4748 1.1567
H -0.9469 1.1402 2.3633
H -0.9698 -1.1776 1.3278
H 0.3659 -0.6768 3.3655
C -0.9947 -1.6572 -1.9225
C 0.1328 1.1367 2.2161
H 0.5551 1.7942 2.9756

Frequencies (harmonic, cm-1): 38, 43, 50, 71, 84, 104, 113, 173, 193, 201, 209, 262, 267, 295, 308, 328, 364, 375, 402, 434, 443, 460, 481, 489, 529, 560, 585, 604, 625, 629, 641, 681, 708, 738, 778, 802, 865, 877, 894, 898, 907, 933, 952, 986, 993, 1042, 1044, 1064, 1082, 1110, 1113, 1126, 1148, 1168, 1180, 1184, 1197, 1199, 1221, 1248, 1259, 1262, 1267, 1282, 1287, 1319, 1327, 1334, 1345, 1353, 1371, 1387, 1394, 1406, 1411, 1418, 1426, 1447, 1497, 1502, 1504, 1510, 1512, 1526, 2943, 2981, 3034, 3041, 3053, 3063, 3070, 3083, 3085, 3095, 3111, 3114, 3137, 3140, 3532
Zero-point energy: 170.6 kcal/mol
Entropy at 298.15 K (vibrations below 60 cm^-1 counted as 60): 563.1 J/(mol K)
Rotational constants (GHz): 0.393, 0.327, 0.265

C[C@@H]1CN[C@@H]2CCCC[C@@H]12, C9H17N:

27
C[C@@H]1CN[C@@H]2CCCC[C@@H]12
H 1.2260 1.0478 3.4359
C -0.2086 -1.2417 -1.7451
H -0.9846 -0.2372 -3.4987
H 0.8365 -1.1615 -2.0548
N 0.5707 -1.9217 0.5559
H -1.2925 1.9931 -2.4377
C 1.2011 1.1963 2.3561
H 1.7574 -1.3271 2.1998
H 0.3737 1.4540 -2.3420
C -1.0532 -0.1532 -2.4134
H -0.5615 -2.2324 -2.0391
H 0.1932 -2.8544 0.6390
H 0.1075 -1.7562 2.6476
H -0.7335 0.3222 2.0728
C -0.6454 1.4128 -0.4526
C 0.7156 -1.2741 1.8777
H -0.2820 2.4040 -0.1743
H 2.2188 1.0864 1.9785
H -1.6698 1.3271 -0.0754
C 0.2803 0.1969 1.6800
H 1.2336 0.4153 -0.2222
C 0.2093 0.3220 0.1617
H -1.3451 -1.1281 0.0550
H -2.1042 -0.3104 -2.1526
C -0.6374 1.2532 -1.9756
H 0.8784 2.2207 2.1686
C -0.2844 -1.0536 -0.2450

Frequencies (harmonic, cm-1): 39, 128, 185, 216, 247, 297, 334, 384, 420, 453, 471, 514, 570, 592, 789, 807, 851, 876, 881, 904, 924, 937, 959, 994, 1038, 1067, 1079, 1094, 1117, 1128, 1137, 1145, 1172, 1201, 1231, 1233, 1264, 1270, 1296, 1314, 1331, 1341, 1351, 1374, 1378, 1381, 1388, 1410, 1416, 1421, 1447, 1490, 1492, 1496, 1503, 1506, 1508, 1529, 2901, 2992, 3012, 3015, 3020, 3023, 3024, 3028, 3030, 3056, 3069, 3075, 3076, 3083, 3104, 3106, 3553
Zero-point energy: 157.9 kcal/mol
Entropy at 298.15 K (vibrations below 60 cm^-1 counted as 60): 393.1 J/(mol K)
Rotational constants (GHz): 2.200, 1.105, 0.792

C[C@@H]1CN[C@@H]2CCCC[C@H]12, C9H17N:

27
C[C@@H]1CN[C@@H]2CCCC[C@H]12
H 0.8883 -2.2353 -0.8294
N 1.7121 0.3761 0.0679
H -0.9764 3.3780 -0.5272
C -0.1727 -2.6936 0.9665
C 0.2445 1.8016 -1.3384
H -1.0129 -3.1794 0.4696
H -1.0115 -0.8806 -1.2908
H -2.3885 1.3290 -0.7267
C -0.3581 -0.5482 -0.4800
H -2.0228 -0.5427 0.8884
H 0.5238 -3.4718 1.2801
H 1.5253 -0.8573 1.7735
C 1.6872 -0.9563 0.6964
C -0.5943 2.4036 -0.2190
C 0.5096 -1.6992 0.0456
H -0.5932 0.2742 1.4991
C 0.7217 0.3929 -1.0177
H 0.0328 2.5606 0.6605
C -1.2028 0.1194 0.6047
H 2.6317 0.6143 -0.2714
H -2.3582 1.9114 0.9298
C -1.7416 1.4696 0.1456
H 1.1255 -0.0545 -1.9378
H 1.1084 2.4332 -1.5580
H -0.3544 1.7578 -2.2532
H 2.6243 -1.4989 0.5568
H -0.5477 -2.2040 1.8649

Frequencies (harmonic, cm-1): 112, 139, 174, 208, 248, 304, 311, 368, 403, 460, 491, 580, 594, 648, 776, 797, 846, 866, 877, 898, 920, 946, 951, 996, 1024, 1050, 1059, 1070, 1087, 1113, 1138, 1148, 1177, 1185, 1221, 1245, 1262, 1278, 1310, 1317, 1337, 1350, 1362, 1371, 1378, 1388, 1401, 1409, 1412, 1419, 1444, 1484, 1487, 1493, 1504, 1504, 1510, 1531, 2943, 3011, 3011, 3019, 3020, 3028, 3034, 3039, 3042, 3056, 3063, 3072, 3078, 3089, 3104, 3113, 3564
Zero-point energy: 158.2 kcal/mol
Entropy at 298.15 K (vibrations below 60 cm^-1 counted as 60): 386.9 J/(mol K)
Rotational constants (GHz): 2.250, 1.147, 0.900

C[C@@H]1CN[C@H]2CCCC[C@@H]12, C9H17N:

27
C[C@@H]1CN[C@H]2CCCC[C@@H]12
C -1.9940 1.1252 -0.8803
H -2.0741 -1.0528 1.8050
H -0.1321 1.9428 -0.2137
C 1.7062 0.0465 -0.3967
C -2.4197 0.6438 0.5015
C -1.8219 -0.7270 0.7927
H 2.1917 -2.0431 -0.6587
C 1.7951 0.0625 1.1496
H 2.3008 0.9488 1.5309
C 2.5484 -1.0692 -0.9986
H 2.5021 -1.0531 -2.0875
H 0.0156 -1.8163 0.6267
H -2.2608 -1.4609 0.1105
C -0.3122 -0.7636 0.6120
H -2.4416 2.0953 -1.1012
H 2.3619 -0.8165 1.4827
H 0.0346 -0.7931 -1.5301
N 0.4037 0.0278 1.6108
H -2.0744 1.3584 1.2510
H -2.3597 0.4253 -1.6391
C 0.2011 -0.1240 -0.6816
C -0.4757 1.2183 -0.9558
H 2.0458 1.0014 -0.8018
H 3.5942 -0.9778 -0.7028
H 0.3271 -0.3761 2.5348
H -0.1548 1.5835 -1.9341
H -3.5073 0.5940 0.5738

Frequencies (harmonic, cm-1): 40, 146, 189, 229, 269, 284, 316, 366, 417, 458, 485, 589, 615, 680, 784, 808, 850, 872, 888, 899, 930, 947, 958, 1005, 1034, 1051, 1064, 1068, 1098, 1111, 1122, 1145, 1172, 1185, 1232, 1244, 1258, 1277, 1300, 1308, 1318, 1350, 1359, 1373, 1380, 1388, 1401, 1405, 1408, 1413, 1446, 1484, 1487, 1493, 1502, 1504, 1506, 1527, 2916, 2972, 3011, 3020, 3025, 3028, 3037, 3039, 3047, 3061, 3071, 3077, 3080, 3088, 3100, 3106, 3532
Zero-point energy: 158.2 kcal/mol
Entropy at 298.15 K (vibrations below 60 cm^-1 counted as 60): 389.5 J/(mol K)
Rotational constants (GHz): 2.371, 1.057, 0.900

C[C@@H]1CN[C@@H]2CCSC[C@]12C(F)F, C9H15F2NS:

28
C[C@@H]1CN[C@@H]2CCSC[C@]12C(F)F
C 0.0486 -1.0600 -0.6336
C 1.5655 2.1570 0.6855
H -2.5857 -0.4311 -1.4078
H -0.2896 -1.4605 2.1502
C 1.0523 0.9240 -1.4804
C 0.5035 -0.7887 1.8281
C 0.1829 -0.0653 0.5361
H 0.5819 1.8857 -1.7001
F 1.6499 -1.5168 1.7098
H 0.3992 -0.6768 -2.6226
H -3.3627 -1.7875 -0.5803
H -0.9881 1.4153 1.5951
H 1.7933 2.0557 1.7439
N 0.1205 -0.1704 -1.7952
H 2.3994 2.6718 0.2074
H 2.2576 0.2077 0.1479
C -1.0851 0.7744 0.7206
H 0.6872 2.7939 0.5804
F 0.7183 0.1052 2.8361
C 1.3527 0.8057 0.0228
H 1.9735 0.8702 -2.0636
C -1.2074 -1.9218 -0.6723
C -2.4976 -1.1268 -0.5745
S -2.5849 -0.2007 0.9728
H -1.1689 -2.6552 0.1362
H -1.2318 1.4101 -0.1522
H -1.1995 -2.4833 -1.6111
H 0.9148 -1.7318 -0.5793

Frequencies (harmonic, cm-1): 66, 93, 122, 140, 155, 201, 219, 246, 279, 295, 335, 349, 387, 430, 474, 503, 559, 577, 603, 685, 697, 732, 784, 822, 830, 886, 914, 936, 951, 985, 1010, 1034, 1066, 1079, 1097, 1110, 1145, 1150, 1159, 1175, 1183, 1204, 1237, 1265, 1279, 1317, 1322, 1330, 1357, 1367, 1376, 1399, 1409, 1416, 1418, 1430, 1447, 1463, 1469, 1484, 1510, 1512, 1535, 2980, 3019, 3023, 3041, 3047, 3061, 3065, 3067, 3073, 3108, 3115, 3122, 3125, 3138, 3560
Zero-point energy: 149.5 kcal/mol
Entropy at 298.15 K (vibrations below 60 cm^-1 counted as 60): 454.6 J/(mol K)
Rotational constants (GHz): 0.890, 0.674, 0.566

C[C@@H]1CN[C@@H]2NCC[C@@H]21, C7H14N2:

23
C[C@@H]1CN[C@@H]2NCC[C@@H]21
H 0.0724 0.8131 -2.2937
C -1.6760 -0.6221 -0.0268
H -2.7488 -0.7181 0.1327
C 0.2730 0.7551 -0.0807
C 1.4913 -0.0057 0.4615
H -1.6780 1.4506 0.4528
H -1.1966 -1.5436 0.3111
H 1.1536 -1.2543 -2.5008
C -0.9489 0.4530 2.1939
H 2.1545 0.6231 1.0526
H 0.5217 1.8097 -0.1984
N -1.3727 -0.4378 -1.4483
H 2.7148 0.2419 -1.3061
H 1.1800 -0.8500 1.0757
H -0.4048 -0.4463 2.4805
N 0.9648 -0.9754 -1.5496
C 2.1392 -0.5491 -0.8040
H -1.9997 0.2636 -1.8238
H -0.4371 1.3091 2.6339
C -1.0518 0.5829 0.6840
H 2.8047 -1.3909 -0.6188
C -0.0140 0.0981 -1.4687
H -1.9414 0.3929 2.6410

Frequencies (harmonic, cm-1): 80, 181, 209, 247, 273, 328, 450, 497, 540, 577, 611, 716, 789, 801, 867, 882, 904, 920, 958, 971, 984, 1011, 1047, 1062, 1106, 1113, 1155, 1171, 1176, 1204, 1231, 1243, 1260, 1294, 1311, 1320, 1345, 1365, 1372, 1391, 1404, 1417, 1440, 1467, 1490, 1502, 1508, 1511, 1528, 2952, 3003, 3010, 3035, 3043, 3065, 3071, 3091, 3106, 3108, 3112, 3122, 3512, 3568
Zero-point energy: 133.0 kcal/mol
Entropy at 298.15 K (vibrations below 60 cm^-1 counted as 60): 365.5 J/(mol K)
Rotational constants (GHz): 2.522, 1.644, 1.160